Computed positions (Å), relaxed molecules. Atoms in the order of the SMILES, hydrogens last

CC(=O)O[C@@H](Cc1ccc(F)cc1)C1CC1:

atom x y z
C1 -1.237 4.307 0.721
C2 -0.507 2.998 0.765
O3 0.309 2.686 1.596
O4 -0.890 2.199 -0.245
C5 -0.272 0.891 -0.283
C6 -1.013 -0.032 0.683
C7 -0.278 -1.329 0.877
C8 0.856 -1.365 1.691
C9 1.592 -2.534 1.845
C10 1.174 -3.668 1.171
F11 1.882 -4.803 1.311
C12 0.054 -3.675 0.362
C13 -0.668 -2.494 0.221
C14 -0.316 0.434 -1.705
C15 0.755 -0.502 -2.189
C16 0.738 0.926 -2.654
H17 -0.760 5.008 1.396
H18 -2.268 4.147 1.034
H19 -1.254 4.698 -0.293
H20 0.763 0.999 0.043
H21 -1.104 0.484 1.639
H22 -2.018 -0.213 0.299
H23 1.165 -0.467 2.208
H24 2.469 -2.575 2.472
H25 -0.237 -4.585 -0.141
H26 -1.543 -2.481 -0.415
H27 -1.311 0.293 -2.107
H28 0.468 -1.270 -2.891
H29 1.514 -0.798 -1.481
H30 1.488 1.593 -2.253
H31 0.446 1.128 -3.673

Double bond: C2=O3
Aromatic bonds: C7:C8, C7:C13, C8:C9, C9:C10, C10:C12, C12:C13

C5 [C@@H]: H20, C6, C14 clockwise seen from O4

O=C(Cc1ccc([N+](=O)[O-])cc1)O/N=C/Br:

atom x y z
O1 0.261 -2.001 3.036
C2 0.131 -2.013 1.848
C3 -1.078 -1.502 1.104
C4 -0.794 -0.156 0.478
C5 -0.954 0.042 -0.892
C6 -0.706 1.283 -1.462
C7 -0.287 2.315 -0.638
N8 -0.021 3.631 -1.232
O9 -0.181 3.751 -2.437
O10 0.346 4.525 -0.484
C11 -0.112 2.150 0.727
C12 -0.370 0.904 1.280
O13 1.192 -2.486 1.111
N14 0.949 -2.494 -0.279
C15 2.023 -2.807 -0.874
Br16 2.000 -2.907 -2.734
H17 -1.387 -2.212 0.342
H18 -1.862 -1.411 1.853
H19 -1.265 -0.783 -1.519
H20 -0.827 1.457 -2.519
H21 0.217 2.982 1.329
H22 -0.239 0.753 2.344
H23 2.963 -3.019 -0.382

Double bonds: O1=C2, N8=O9, N14=C15
Aromatic bonds: C4:C5, C4:C12, C5:C6, C6:C7, C7:C11, C11:C12

N14=C15 E: O13 and Br16 on opposite sides

COc1ccc(-c2nccc(B(O)O)n2)cc1:

atom x y z
C1 -4.180 2.746 -1.987
O2 -2.782 2.934 -1.882
C3 -2.071 1.950 -1.278
C4 -2.623 0.777 -0.770
C5 -1.795 -0.165 -0.167
C6 -0.424 0.041 -0.063
C7 0.440 -0.968 0.582
N8 -0.163 -2.045 1.111
C9 0.620 -2.947 1.692
C10 2.000 -2.806 1.764
C11 2.544 -1.665 1.191
B12 4.085 -1.324 1.164
O13 4.493 -0.183 0.563
O14 4.963 -2.179 1.746
N15 1.759 -0.747 0.597
C16 0.117 1.225 -0.580
C17 -0.694 2.169 -1.179
H18 -4.416 1.865 -2.587
H19 -4.565 3.632 -2.479
H20 -4.639 2.647 -1.003
H21 -3.682 0.584 -0.837
H22 -2.217 -1.076 0.231
H23 0.122 -3.812 2.115
H24 2.626 -3.543 2.243
H25 3.715 0.274 0.218
H26 5.869 -1.871 1.673
H27 1.179 1.397 -0.504
H28 -0.287 3.087 -1.578

Aromatic bonds: C3:C4, C3:C17, C4:C5, C5:C6, C6:C16, C7:N8, C7:N15, N8:C9, C9:C10, C10:C11, C11:N15, C16:C17

O=C1NC(=O)[C@@H](c2ccco2)[C@@H]1[C@@H]1CO1:

atom x y z
O1 3.077 1.157 -1.601
C2 1.910 0.908 -1.443
N3 0.924 1.033 -2.401
C4 -0.353 0.733 -1.959
O5 -1.342 0.727 -2.640
C6 -0.256 0.455 -0.457
C7 -1.050 -0.726 -0.045
C8 -2.166 -0.882 0.707
C9 -2.455 -2.285 0.712
C10 -1.491 -2.868 -0.039
O11 -0.620 -1.934 -0.509
C12 1.251 0.375 -0.177
C13 1.729 1.131 1.034
C14 0.919 1.239 2.242
O15 1.036 2.343 1.333
H16 1.116 1.319 -3.347
H17 -0.669 1.339 0.034
H18 -2.720 -0.093 1.185
H19 -3.270 -2.786 1.202
H20 -1.288 -3.883 -0.322
H21 1.565 -0.667 -0.086
H22 2.806 1.205 1.116
H23 1.404 1.385 3.197
H24 -0.057 0.771 2.268

Double bonds: O1=C2, C4=O5
Aromatic bonds: C7:C8, C7:O11, C8:C9, C9:C10, C10:O11

C6 [C@@H]: H17, C7, C12 clockwise seen from C4